Interaction energies (calculated, gas phase, molecules kept rigid in the shapes that they have in contact, zero with the same shapes far apart, from a machine-learned potential, ±0.004 eV)

**O=[N+]([O-])CC=S and aniline, Nc1ccccc1, N···C**

distance (Å)	energy (eV)
2.77	-0.196
2.97	-0.357
3.17	-0.393
3.37	-0.372
3.57	-0.328
3.87	-0.257
4.17	-0.197
4.67	-0.125
5.17	-0.082
6.17	-0.040
7.17	-0.022
9.17	-0.008

**NC[C@@H]1C=N1 and acetamide, CC(N)=O, N···H**

distance (Å)	energy (eV)
1.66	-0.149
1.86	-0.331
2.06	-0.371
2.26	-0.350
2.46	-0.306
2.76	-0.235
3.06	-0.177
3.56	-0.111
4.06	-0.071
5.06	-0.032
6.06	-0.017
8.06	-0.007

**fluorine, FF and bromine, BrBr, F···Br**

distance (Å)	energy (eV)
2.75	-0.001
2.95	-0.030
3.15	-0.036
3.35	-0.034
3.55	-0.028
3.85	-0.020
4.15	-0.014
4.65	-0.007
5.15	-0.003
6.15	-0.001
7.15	-0.001
9.15	0.000

**dimethyl sulfoxide, CS(C)=O and [SiH4], O···Si**

distance (Å)	energy (eV)
2.59	-0.066
2.79	-0.130
2.99	-0.145
3.19	-0.136
3.39	-0.118
3.69	-0.089
3.99	-0.064
4.49	-0.037
4.99	-0.022
5.99	-0.008
6.99	-0.004
8.99	-0.001

**C[P@@H]C#N and acetone, CC(C)=O, P···O**

distance (Å)	energy (eV)
2.62	-0.147
2.82	-0.214
3.02	-0.230
3.22	-0.220
3.42	-0.199
3.72	-0.163
4.02	-0.130
4.52	-0.089
5.02	-0.063
6.02	-0.033
7.02	-0.019
9.02	-0.009

**formamide, NC=O and bromine, BrBr, O···Br**

distance (Å)	energy (eV)
2.21	-0.099
2.41	-0.265
2.61	-0.301
2.81	-0.281
3.01	-0.242
3.31	-0.179
3.61	-0.127
4.11	-0.070
4.61	-0.040
5.61	-0.012
6.61	-0.003
8.61	-0.001